Isomers, computed (isolated molecules, 298.15 K):

**C17H14FNO (±4 kJ/mol)**

| isomer | ΔH relative to the lowest isomer listed (kJ/mol) |
| --- | --- |
| N#C[C@H]1CCC[C@@H]1C(=O)c1cccc2c(F)cccc12 | 0.0 |
| C[C@H](/C=N\O)c1cccc2c1c(F)cc1ccccc12 | 110.6 |

**C7H15BrN2S (±2 kJ/mol)**

| isomer | ΔH relative to the lowest isomer listed (kJ/mol) |
| --- | --- |
| CN(C)[C@]1(Br)NCC[C@]1(C)S | 0.0 |
| CN[C@]1(SCBr)CCCNC1 | 11.6 |

**C7H10F3NOS (±1 kJ/mol)**

| isomer | ΔH relative to the lowest isomer listed (kJ/mol) |
| --- | --- |
| FC(F)(F)[C@H]1C[C@@H]2CNCO[C@@H]2S1 | 0.0 |
| FC(F)(F)[C@H]1C[C@H]2CNCO[C@H]2S1 | 2.3 |
| FC(F)(F)[C@H]1C[C@H]2CNCO[C@@H]2S1 | 17.3 |
| FC(F)(F)[C@H]1C[C@@H]2CNCO[C@H]2S1 | 17.9 |

**C11H15BN4O3 (±1.2 kJ/mol)**

| isomer | ΔH relative to the lowest isomer listed (kJ/mol) |
| --- | --- |
| N#C/C(=C/[C@H]1CCCCC[C@H]1B(O)O)c1nnno1 | 0.0 |
| N#C/C(=C\[C@H]1CCCCC[C@H]1B(O)O)c1nnno1 | 1.7 |
| N#C/C(=C\[C@H]1CCCCC[C@@H]1B(O)O)c1nnno1 | 4.8 |
| N#C/C(=C/[C@H]1CCCCC[C@@H]1B(O)O)c1nnno1 | 22.1 |